# Proton affinities (calculated, gas phase, 298.15 K, from a machine-learned potential, ±0.5 kcal/mol)

## CN1CCC(O)CC1

ion formed: atom | proton affinity (kcal/mol)
C[NH+]1CCC(O)CC1: N | 232.4

## CC(C)C(C)C(=O)O

CC(C)C(C)C(O)=[OH+]: O | 195.7

## Cc1nc(N)cs1

Cc1nc([NH3+])cs1: N | 209.4

## CCCOc1ncon1

CCCOc1nco[nH+]1: N | 202.9
CCCOc1noc[nH+]1: N | 202.6
CCC[OH+]c1ncon1: O | 174.4

## C#Cc1cc[nH]n1

C#Cc1cc[nH][nH+]1: N | 212.8

## NCNC(=O)NCBr

[NH3+]CNC(=O)NCBr: N | 221.9
NCNC(=[OH+])NCBr: O | 219.1

## C#CCCC(=O)Br

C#CCCC(=[OH+])Br: O | 184.7